Bond dissociation enthalpies, computed (isolated molecules, 298.15 K, ±0.5 kcal/mol)

**O=S(=O)(CS)NCCO**

| bond | radicals formed | bond dissociation enthalpy (kcal/mol) |
| --- | --- | --- |
| C-S | O=[S](=O)NCCO + [CH2]S | 67.5 |
| N-S | O=[S](=O)CS + [NH]CCO | 75.6 |
| C-S | [CH2]S(=O)(=O)NCCO + sulfanyl radical ([SH]) | 76.5 |
| C-C | [CH2]NS(=O)(=O)CS + [CH2]O | 83.3 |
| S-H | O=S(=O)(C[S])NCCO + hydrogen atom ([H]) | 88.6 |
| C-N | [NH]S(=O)(=O)CS + [CH2]CO | 92.0 |
| C-H | O=S(=O)(CS)NC[CH]O + hydrogen atom ([H]) | 93.1 |
| C-H | O=S(=O)([CH]S)NCCO + hydrogen atom ([H]) | 93.6 |
| C-H | O=S(=O)(CS)N[CH]CO + hydrogen atom ([H]) | 95.3 |
| C-O | [CH2]CNS(=O)(=O)CS + hydroxyl radical ([OH]) | 96.5 |
| N-H | O=S(=O)(CS)[N]CCO + hydrogen atom ([H]) | 103.3 |
| O-H | [O]CCNS(=O)(=O)CS + hydrogen atom ([H]) | 106.0 |

**CSCC(=O)Nc1cccc(C=O)c1**

| bond | radicals formed | bond dissociation enthalpy (kcal/mol) |
| --- | --- | --- |
| C-S | C[S] + [CH2]C(=O)Nc1cccc(C=O)c1 | 71.3 |
| C-S | methyl radical ([CH3]) + O=Cc1cccc(NC(=O)C[S])c1 | 74.9 |
| C-C | [CH2]SC + O=[C]Nc1cccc(C=O)c1 | 82.0 |
| C-N | CSC[C]=O + [NH]c1cccc(C=O)c1 | 86.7 |
| C-H | CS[CH]C(=O)Nc1cccc(C=O)c1 + hydrogen atom ([H]) | 89.3 |
| C-H | CSCC(=O)Nc1cccc([C]=O)c1 + hydrogen atom ([H]) | 91.3 |
| C-H | [CH2]SCC(=O)Nc1cccc(C=O)c1 + hydrogen atom ([H]) | 95.1 |
| N-H | CSCC(=O)[N]c1cccc(C=O)c1 + hydrogen atom ([H]) | 99.1 |
| C-C | CSCC(=O)Nc1c[c]ccc1 + formyl radical ([CH]=O) | 99.3 |
| C-N | CSCC([NH])=O + O=Cc1c[c]ccc1 | 112.6 |
| C-H | CSCC(=O)Nc1c[c]cc(C=O)c1 + hydrogen atom ([H]) | 113.0 |
| C-H | CSCC(=O)Nc1[c]ccc(C=O)c1 + hydrogen atom ([H]) | 113.5 |
| C-H | CSCC(=O)Nc1cc[c]c(C=O)c1 + hydrogen atom ([H]) | 114.1 |
| C-H | CSCC(=O)Nc1[c]c(C=O)ccc1 + hydrogen atom ([H]) | 114.6 |

**acetoxycyclopropane (CC(=O)OC1CC1)**

| bond | radicals formed | bond dissociation enthalpy (kcal/mol) |
| --- | --- | --- |
| C-O | acetyl radical (C[C]=O) + [O]C1CC1 | 86.1 |
| C-C | methyl radical ([CH3]) + O=[C]OC1CC1 | 93.9 |
| C-O | CC([O])=O + [CH]1CC1 | 96.0 |
| C-H | [CH2]C(=O)OC1CC1 + hydrogen atom ([H]) | 98.4 |
| C-H | CC(=O)O[C]1CC1 + hydrogen atom ([H]) | 107.0 |
| C-H | CC(=O)OC1[CH]C1 + hydrogen atom ([H]) | 108.9 |

**CC(CCCO)OC(=O)Cc1cccs1**

| bond | radicals formed | bond dissociation enthalpy (kcal/mol) |
| --- | --- | --- |
| C-C | CC(CCCO)O[C]=O + [CH2]c1cccs1 | 77.6 |
| C-H | CC(CCCO)OC(=O)[CH]c1cccs1 + hydrogen atom ([H]) | 81.0 |
| C-C | [CH2]CC(C)OC(=O)Cc1cccs1 + [CH2]O | 87.6 |
| C-C | methyl radical ([CH3]) + O=C(Cc1cccs1)O[CH]CCCO | 90.3 |
| C-C | C[CH]OC(=O)Cc1cccs1 + [CH2]CCO | 91.0 |
| C-C | [CH2]C(C)OC(=O)Cc1cccs1 + [CH2]CO | 91.9 |
| C-O | C[CH]CCCO + [O]C(=O)Cc1cccs1 | 92.5 |
| C-H | CC(CC[CH]O)OC(=O)Cc1cccs1 + hydrogen atom ([H]) | 94.5 |
| C-O | [CH2]CCC(C)OC(=O)Cc1cccs1 + hydroxyl radical ([OH]) | 95.0 |
| C-H | C[C](CCCO)OC(=O)Cc1cccs1 + hydrogen atom ([H]) | 97.9 |
| C-H | CC([CH]CCO)OC(=O)Cc1cccs1 + hydrogen atom ([H]) | 98.6 |
| C-H | CC(C[CH]CO)OC(=O)Cc1cccs1 + hydrogen atom ([H]) | 99.3 |
| C-O | CC([O])CCCO + O=[C]Cc1cccs1 | 101.0 |
| C-H | [CH2]C(CCCO)OC(=O)Cc1cccs1 + hydrogen atom ([H]) | 102.9 |
| C-C | [CH2]C(=O)OC(C)CCCO + [c]1cccs1 | 104.0 |
| O-H | CC(CCC[O])OC(=O)Cc1cccs1 + hydrogen atom ([H]) | 105.5 |
| C-H | CC(CCCO)OC(=O)Cc1[c]ccs1 + hydrogen atom ([H]) | 114.5 |
| C-H | CC(CCCO)OC(=O)Cc1c[c]cs1 + hydrogen atom ([H]) | 115.4 |
| C-H | CC(CCCO)OC(=O)Cc1cc[c]s1 + hydrogen atom ([H]) | 117.6 |

**O=C(O)c1cccnn1**

| bond | radicals formed | bond dissociation enthalpy (kcal/mol) |
| --- | --- | --- |
| C-C | O=[C]O + [c]1cccnn1 | 103.1 |
| C-H | O=C(O)c1cc[c]nn1 + hydrogen atom ([H]) | 110.1 |
| C-H | O=C(O)c1c[c]cnn1 + hydrogen atom ([H]) | 112.7 |
| C-O | O=[C]c1cccnn1 + hydroxyl radical ([OH]) | 113.4 |
| O-H | [O]C(=O)c1cccnn1 + hydrogen atom ([H]) | 113.9 |
| C-H | O=C(O)c1[c]ccnn1 + hydrogen atom ([H]) | 114.6 |

**CN(C)c1cccc(C=CC[N+](=O)[O-])c1**

| bond | radicals formed | bond dissociation enthalpy (kcal/mol) |
| --- | --- | --- |
| C-N | [CH2]C=Cc1cccc(N(C)C)c1 + O=[N+][O-] | 42.4 |
| C-N | methyl radical ([CH3]) + C[N]c1cccc(C=CC[N+](=O)[O-])c1 | 70.8 |
| C-H | CN(C)c1cccc(C=C[CH][N+](=O)[O-])c1 + hydrogen atom ([H]) | 78.7 |
| C-H | [CH2]N(C)c1cccc(C=CC[N+](=O)[O-])c1 + hydrogen atom ([H]) | 90.3 |
| C-N | C[N]C + O=[N+]([O-])CC=Cc1c[c]ccc1 | 95.1 |
| C-C | [CH]=Cc1cccc(N(C)C)c1 + [CH2][N+](=O)[O-] | 101.3 |
| C-H | CN(C)c1cccc([C]=CC[N+](=O)[O-])c1 + hydrogen atom ([H]) | 104.5 |
| C-H | CN(C)c1cccc(C=[C]C[N+](=O)[O-])c1 + hydrogen atom ([H]) | 110.9 |
| C-H | CN(C)c1[c]c(C=CC[N+](=O)[O-])ccc1 + hydrogen atom ([H]) | 111.0 |
| C-H | CN(C)c1[c]ccc(C=CC[N+](=O)[O-])c1 + hydrogen atom ([H]) | 111.5 |
| C-H | CN(C)c1c[c]cc(C=CC[N+](=O)[O-])c1 + hydrogen atom ([H]) | 112.6 |
| C-H | CN(C)c1cc[c]c(C=CC[N+](=O)[O-])c1 + hydrogen atom ([H]) | 114.2 |
| C-C | CN(C)c1c[c]ccc1 + [CH]=CC[N+](=O)[O-] | 117.6 |

**CC(C)(C)c1cc(CN)[nH]n1**

| bond | radicals formed | bond dissociation enthalpy (kcal/mol) |
| --- | --- | --- |
| C-N | [CH2]c1cc(C(C)(C)C)n[nH]1 + amino radical ([NH2]) | 73.9 |
| C-C | methyl radical ([CH3]) + C[C](C)c1cc(CN)[nH]n1 | 77.2 |
| C-H | CC(C)(C)c1cc([CH]N)[nH]n1 + hydrogen atom ([H]) | 83.5 |
| N-H | CC(C)(C)c1cc(C[NH])[nH]n1 + hydrogen atom ([H]) | 100.2 |
| C-H | [CH2]C(C)(C)c1cc(CN)[nH]n1 + hydrogen atom ([H]) | 102.4 |
| N-H | CC(C)(C)C1=N[N]C(CN)=C1 + hydrogen atom ([H]) | 103.1 |
| C-C | CC(C)(C)c1c[c][nH]n1 + [CH2]N | 103.8 |
| C-C | tert-butyl radical (C[C](C)C) + NCc1c[c]n[nH]1 | 105.2 |
| C-H | CC(C)(C)c1[c]c(CN)[nH]n1 + hydrogen atom ([H]) | 119.8 |

**CC1CC2CCCCC12**

| bond | radicals formed | bond dissociation enthalpy (kcal/mol) |
| --- | --- | --- |
| C-C | methyl radical ([CH3]) + [CH]1CC2CCCCC12 | 91.4 |
| C-H | CC1CC2CCC[CH]C12 + hydrogen atom ([H]) | 96.5 |
| C-H | CC1CC2[CH]CCCC12 + hydrogen atom ([H]) | 97.2 |
| C-H | CC1C[C]2CCCCC21 + hydrogen atom ([H]) | 98.4 |
| C-H | C[C]1CC2CCCCC12 + hydrogen atom ([H]) | 98.4 |
| C-H | CC1CC2CCCC[C]12 + hydrogen atom ([H]) | 98.5 |
| C-H | CC1CC2CC[CH]CC12 + hydrogen atom ([H]) | 98.8 |
| C-H | CC1CC2C[CH]CCC12 + hydrogen atom ([H]) | 99.2 |
| C-H | [CH2]C1CC2CCCCC12 + hydrogen atom ([H]) | 100.2 |
| C-H | CC1[CH]C2CCCCC12 + hydrogen atom ([H]) | 101.7 |